Electron affinities of radicals, computed (isolated molecules, 298.15 K, from a machine-learned potential, ±2 kJ/mol)

radical: anion, electron affinity (kJ/mol)
- COC(=O)c1ccnc(C[NH])n1: COC(=O)c1ccnc(C[NH-])n1, 109.6
- COC(=O)c1ccnc(C[O])n1: COC(=O)c1ccnc(C[O-])n1, 214.3